Interaction energies of C=C[C@@H]1CCO1 and C=O (formaldehyde), O···C, calculated (isolated molecules, molecules kept rigid in the shapes that they have in contact, zero with the same shapes far apart, machine-learned potential, ±0.4 kJ/mol)

| distance (Å) | interaction energy (kJ/mol) |
| --- | --- |
| 2.32 | -11 |
| 2.52 | -20 |
| 2.72 | -22 |
| 2.92 | -21 |
| 3.12 | -19 |
| 3.42 | -15 |
| 3.72 | -12 |
| 4.22 | -8 |
| 4.72 | -5 |
| 5.72 | -2 |
| 6.72 | -1 |
| 8.72 | -1 |